A molecule relaxed and distorted, calculated positions (Å). Atoms in the order of the SMILES, hydrogens last

Clc1ccc([C@H]2N[C@H]2C2CCC2)cc1

0.387 eV higher:
28
positions
Cl -0.059 0.072 5.281
C -0.555 0.089 3.572
C -1.011 -1.099 3.027
C -1.406 -1.080 1.688
C -1.358 0.123 0.956
C -1.744 0.087 -0.511
N -1.564 1.295 -1.281
C -0.742 0.084 -1.625
C 0.696 0.129 -1.352
C 1.654 0.604 -2.471
C 2.650 -0.427 -1.979
C 1.512 -1.146 -1.245
C -0.910 1.247 1.509
C -0.492 1.251 2.875
H -1.042 -2.002 3.607
H -1.772 -1.981 1.231
H -2.643 -0.504 -0.708
H -2.349 1.397 -1.924
H -1.063 -0.435 -2.461
H 0.876 0.768 -0.452
H 1.201 0.285 -3.430
H 1.948 1.643 -2.533
H 3.224 -1.023 -2.694
H 3.337 0.005 -1.232
H 1.672 -1.581 -0.268
H 1.039 -1.909 -1.925
H -0.882 2.201 0.984
H -0.123 2.168 3.373

Relaxed:
28
positions
Cl -0.056 0.057 5.256
C -0.561 0.072 3.598
C -1.017 -1.102 3.013
C -1.416 -1.081 1.684
C -1.362 0.096 0.935
C -1.768 0.067 -0.495
N -1.566 1.288 -1.283
C -0.767 0.095 -1.599
C 0.699 0.163 -1.338
C 1.647 0.578 -2.487
C 2.658 -0.463 -1.958
C 1.484 -1.164 -1.240
C -0.910 1.262 1.547
C -0.508 1.256 2.878
H -1.056 -2.013 3.592
H -1.770 -1.993 1.222
H -2.666 -0.506 -0.694
H -2.321 1.399 -1.948
H -1.046 -0.456 -2.493
H 0.889 0.778 -0.458
H 1.238 0.270 -3.451
H 1.953 1.620 -2.545
H 3.228 -1.037 -2.685
H 3.344 -0.014 -1.241
H 1.651 -1.584 -0.251
H 1.033 -1.925 -1.880
H -0.877 2.174 0.967
H -0.158 2.161 3.355